# Reaction enthalpies from bond strengths (calculated, isolated molecules, 298.15 K, bond dissociation enthalpies in kJ/mol, machine-learned potential, ±2 kJ/mol)

NCc1cc2ccc(C3CC3)cc2o1 + chlorine, ClCl -> NCc1cc2c(Cl)cc(C3CC3)cc2o1 + hydrogen chloride, Cl
Broken: C-H in NCc1cc2ccc(C3CC3)cc2o1 473.4, Cl-Cl in chlorine, ClCl 242.0
Formed: C-Cl in NCc1cc2c(Cl)cc(C3CC3)cc2o1 409.8, H-Cl in hydrogen chloride, Cl 431.1
ΔH = 715.4 - 840.9 = -125.5 kJ/mol

FC(F)C1=NNCC1 + hydrogen chloride, Cl -> FC(F)C1=NNC(Cl)C1 + hydrogen, [H][H]
Broken: C-H in FC(F)C1=NNCC1 376.0, Cl-H in hydrogen chloride, Cl 431.1
Formed: C-Cl in FC(F)C1=NNC(Cl)C1 325.4, H-H in hydrogen, [H][H] 435.4
ΔH = 807.1 - 760.8 = 46.3 kJ/mol

O=C(O)c1nccc(C(F)(F)F)n1 + water, O -> hydrogen peroxide, OO + O=Cc1nccc(C(F)(F)F)n1
Broken: O-C in O=C(O)c1nccc(C(F)(F)F)n1 456.4, O-H in water, O 496.4
Formed: O-O in hydrogen peroxide, OO 209.5, C-H in O=Cc1nccc(C(F)(F)F)n1 382.7
ΔH = 952.8 - 592.2 = 360.6 kJ/mol

CC(=O)Oc1ccnc(OC(C)=O)n1 + hydrogen bromide, Br -> CC(=O)OBr + CC(=O)Oc1ccncn1
Broken: O-C in CC(=O)Oc1ccnc(OC(C)=O)n1 423.2, Br-H in hydrogen bromide, Br 364.7
Formed: O-Br in CC(=O)OBr 177.8, C-H in CC(=O)Oc1ccncn1 457.2
ΔH = 787.9 - 635.0 = 152.9 kJ/mol